Calculated reaction thermochemistry (gas phase, 298.15 K, machine-learned potential, ±3 kJ/mol)

reaction: ΔH (kJ/mol)
NCC1CCNC1F + C → CC1CCNC1F + CN: 22
NCC1CCNC1F + ClCl → NCC1(Cl)CCNC1F + Cl: -133
NCC1CCNC1F + ClCl → NCC1CC(Cl)NC1F + Cl: -144
NCC1CN1C(F)(F)F + C → CC1CN1C(F)(F)F + CN: 22
NCC1CN1C(F)(F)F + ClCl → NC(Cl)C1CN1C(F)(F)F + Cl: -139
NCC1CN1C(F)(F)F + ClCl → NCC1(Cl)CN1C(F)(F)F + Cl: -109
NCC1CNCNC1 + C → CC1CNCNC1 + CN: 16
NCC1CNCNC1 + ClCl → NCC1CNCNC1Cl + Cl: -156
NCC1CNCNC1 + ClCl → NC(Cl)C1CNCNC1 + Cl: -151
NCC1COCNC1F + C → CC1COCNC1F + CN: 16
NCC1COCNC1F + ClCl → NCC1COC(Cl)NC1F + Cl: -135
NCC1COCNC1F + ClCl → NC(Cl)C1COCNC1F + Cl: -151
NCC1NCCCN1 + ClCl → NCC1(Cl)NCCCN1 + Cl: -156
NCC1NCCCN1 + ClCl → NCC1NCCC(Cl)N1 + Cl: -152
NCC1NCCCN1 + C → CC1NCCCN1 + CN: 23
NCC=Cc1ncns1 + O → NCC(O)Cc1ncns1: -51
NCC=Cc1ncns1 + Br → NCCC(Br)c1ncns1: -57
NCC=Cc1ncns1 + Br → NCC(Br)Cc1ncns1: -70
NCC=Cc1ncns1 + ClCl → NCC=Cc1nc(Cl)ns1 + Cl: -116
NCC=Cc1ncns1 + C=CC=C → NCC1CC=CCC1c1ncns1: -165
NCC=Cc1ncns1 + O[N+](=O)[O-] → NCC=Cc1nc([N+](=O)[O-])ns1 + O: -92
NCC=Cc1ncns1 + Cl → NCCC(Cl)c1ncns1: -44
NCC=Cc1ncns1 + BrBr → NCC(Br)C(Br)c1ncns1: -102
NCCC1CCCC1 + C → CCC1CCCC1 + CN: 18
NCCC1CCCC1 + C → CC1CCCC1 + CCN: 10
NCCC1CCCC1 + ClCl → NCCC1(Cl)CCCC1 + Cl: -144
NCCC1CCCC1 + ClCl → NC(Cl)CC1CCCC1 + Cl: -156
NCCSC1CC1 + OO → NCCS(=O)C1CC1 + O: -222
NCCSC1CC1 + C → CCN + CSC1CC1: 17
NCCSC1CC1 + C → CCSC1CC1 + CN: 21
NCCSC1CC1 + ClCl → NCC(Cl)SC1CC1 + Cl: -126
NCCSC1CC1 + [H][H] → CCCSCCN: -149
NCCSC1CC1 + [H][H] → CC(C)SCCN: -155
NCCSC1CC1 + ClCl → NCCSC1CC1Cl + Cl: -115